Conformers (calculated, gas phase, atoms numbered as in the SMILES, hydrogens last, ±0.1 kcal/mol)

C=C[C@@H](OC/C=C\CF)C(C)(C)C:

conformer,shape,relative energy (kcal/mol)
1,C1-C2-C3-O4 129°; C2-C3-O4-C5 -71°; C3-O4-C5-C6 -74°; O4-C5-C6-C7 118°; C6-C7-C8-F9 122°,0.00
2,C1-C2-C3-O4 122°; C2-C3-O4-C5 -74°; C3-O4-C5-C6 178°; O4-C5-C6-C7 -9°; C6-C7-C8-F9 -173°,0.33
3,C1-C2-C3-O4 123°; C2-C3-O4-C5 -70°; C3-O4-C5-C6 180°; O4-C5-C6-C7 64°; C6-C7-C8-F9 139°,0.43
4,C1-C2-C3-O4 122°; C2-C3-O4-C5 -74°; C3-O4-C5-C6 175°; O4-C5-C6-C7 135°; C6-C7-C8-F9 -132°,0.62
5,C1-C2-C3-O4 122°; C2-C3-O4-C5 -74°; C3-O4-C5-C6 172°; O4-C5-C6-C7 108°; C6-C7-C8-F9 119°,0.89

C=C(C)c1cccc(/C=C/CC(=O)O)c1:

conformer,shape,relative energy (kcal/mol)
1,C1-C2-C4-C5 27°; C7-C8-C9-C10 -163°; C9-C10-C11-C12 130°; C10-C11-C12-O13 14°; C11-C12-O14-H28 -178°,0.00
2,C1-C2-C4-C5 152°; C7-C8-C9-C10 -18°; C9-C10-C11-C12 -131°; C10-C11-C12-O13 -16°; C11-C12-O14-H28 178°,0.06
3,C1-C2-C4-C5 151°; C7-C8-C9-C10 162°; C9-C10-C11-C12 -130°; C10-C11-C12-O13 -14°; C11-C12-O14-H28 178°,0.11
4,C1-C2-C4-C5 -28°; C7-C8-C9-C10 16°; C9-C10-C11-C12 130°; C10-C11-C12-O13 13°; C11-C12-O14-H28 -178°,0.11
5,C1-C2-C4-C5 27°; C7-C8-C9-C10 15°; C9-C10-C11-C12 119°; C10-C11-C12-O13 -122°; C11-C12-O14-H28 -179°,0.50

C=C(C)c1cccc(/C=C\CC(=O)O)c1:

conformer,shape,relative energy (kcal/mol)
1,C1-C2-C4-C5 27°; C7-C8-C9-C10 134°; C9-C10-C11-C12 103°; C10-C11-C12-O13 -20°; C11-C12-O14-H28 177°,0.00
2,C1-C2-C4-C5 30°; C7-C8-C9-C10 -40°; C9-C10-C11-C12 106°; C10-C11-C12-O13 -102°; C11-C12-O14-H28 -177°,0.13
3,C1-C2-C4-C5 -26°; C7-C8-C9-C10 -143°; C9-C10-C11-C12 146°; C10-C11-C12-O13 7°; C11-C12-O14-H28 -179°,0.38
4,C1-C2-C4-C5 29°; C7-C8-C9-C10 -47°; C9-C10-C11-C12 105°; C10-C11-C12-O13 -20°; C11-C12-O14-H28 177°,0.70
5,C1-C2-C4-C5 152°; C7-C8-C9-C10 -46°; C9-C10-C11-C12 105°; C10-C11-C12-O13 -18°; C11-C12-O14-H28 178°,0.72